Conformers (computed, isolated molecules, atoms numbered as in the SMILES, hydrogens last, machine-learned potential, ±0.4 kJ/mol)

CN1COC[C@@H](N)C1:

conformer: shape | energy above the lowest (kJ/mol)
1: C5-C6-N7-H17 -62°; C1 on N2 axial; N7 on C6 equatorial | 0.00
2: C5-C6-N7-H17 -63°; C1 on N2 equatorial; N7 on C6 equatorial | 2.79
3: C5-C6-N7-H17 -173°; C1 on N2 equatorial; N7 on C6 equatorial | 3.43
4: C5-C6-N7-H17 69° | 24.08
5: C5-C6-N7-H17 -174° | 27.87

CC(C)CC(=O)C(=O)Cc1ccncc1:

1: C1-C2-C4-C5 -63°; C2-C4-C5-O6 112°; C4-C5-C7-O8 -26°; C5-C7-C9-C10 -69°; C7-C9-C10-C11 -71° | 0.00
2: C1-C2-C4-C5 -69°; C2-C4-C5-O6 -15°; C4-C5-C7-O8 13°; C5-C7-C9-C10 77°; C7-C9-C10-C11 -97° | 3.68
3: C1-C2-C4-C5 65°; C2-C4-C5-O6 -87°; C4-C5-C7-O8 19°; C5-C7-C9-C10 78°; C7-C9-C10-C11 84° | 3.75
4: C1-C2-C4-C5 70°; C2-C4-C5-O6 8°; C4-C5-C7-O8 18°; C5-C7-C9-C10 75°; C7-C9-C10-C11 80° | 4.06
5: C1-C2-C4-C5 -64°; C2-C4-C5-O6 98°; C4-C5-C7-O8 4°; C5-C7-C9-C10 80°; C7-C9-C10-C11 79° | 6.00

BrCNc1cccc(Cc2ccccc2)c1:

1: Br1-C2-N3-C4 67°; C2-N3-C4-C5 -172°; C7-C8-C9-C10 79°; C8-C9-C10-C11 56° | 0.00
2: Br1-C2-N3-C4 68°; C2-N3-C4-C5 -172°; C7-C8-C9-C10 139°; C8-C9-C10-C11 118° | 0.03
3: Br1-C2-N3-C4 68°; C2-N3-C4-C5 11°; C7-C8-C9-C10 133°; C8-C9-C10-C11 117° | 1.50
4: Br1-C2-N3-C4 69°; C2-N3-C4-C5 10°; C7-C8-C9-C10 -59°; C8-C9-C10-C11 124° | 2.21
5: Br1-C2-N3-C4 69°; C2-N3-C4-C5 -172°; C7-C8-C9-C10 -83°; C8-C9-C10-C11 171° | 2.61

C=C(C)/C=C\O:

1: C1-C2-C4-C5 43°; C4-C5-O6-H14 3° | 0.00
2: C1-C2-C4-C5 -180°; C4-C5-O6-H14 0° | 3.92
3: C1-C2-C4-C5 -180°; C4-C5-O6-H14 179° | 6.71
4: C1-C2-C4-C5 0°; C4-C5-O6-H14 180° | 10.90